**Tautomers (calculated, isolated molecules, 298.15 K, ±0.016 to 0.03 eV)**

tautomer A: tautomer B | ΔH (A to B) (eV) | ΔG (A to B) (eV)
O=C(C=C(O)O)C[N+](=O)[O-]: O=C(O)CC(O)=C=[N+]([O-])O | 1.736 | 1.717
O=C(C=C(O)O)C[N+](=O)[O-]: O=C(O)CC(O)=C[N+](=O)[O-] | -0.164 | -0.168
O=C(C=C(O)O)C[N+](=O)[O-]: O=C(O)CC(=O)C[N+](=O)[O-] | -0.176 | -0.215
O=C1OC(S)CC1C(F)(F)F: OC1=C(C(F)(F)F)CC(S)O1 | 0.846 | 0.843
COC(=O)CNS(=O)(=O)c1cccc(OC)c1: COC(O)=CNS(=O)(=O)c1cccc(OC)c1 | 1.126 | 1.103
CS(=O)(=O)c1cccc(C(N)=O)n1: CS(=O)(=O)c1cccc(C(=N)O)n1 | 0.586 | 0.597
CC(=O)NCNC(=O)c1cccc(NC(C)=O)c1: CC(O)=NCNC(=O)c1cccc(N=C(C)O)c1 | 0.974 | 1.054
CC(=O)NCNC(=O)c1cccc(NC(C)=O)c1: C=C(O)NCN=C(O)c1cccc(NC(C)=O)c1 | 1.706 | 1.751
CC(=O)NCNC(=O)c1cccc(NC(C)=O)c1: CC(=O)NCNC(=O)c1cccc(N=C(C)O)c1 | 0.453 | 0.472
CC(=O)NCNC(=O)c1cccc(NC(C)=O)c1: C=C(O)NCNC(=O)c1cccc(N=C(C)O)c1 | 1.560 | 1.613
C=Cc1csc(O)n1: C=Cc1csc(=O)[nH]1 | -0.341 | -0.355
CC(=O)c1cc(C#N)no1: C=C(O)c1cc(C#N)no1 | 0.407 | 0.431